Reaction thermochemistry (calculated, isolated molecules, 298.15 K, ±0.7 kcal/mol)

{"reaction": "CC(=O)NC1CCCC(C(C)C)N1 + O → CC(=O)O + CC(C)C1CCCC(N)N1", "type": "hydrolysis of the C(=O)-N bond", "delta_h_kcal_per_mol": 5.6}
{"reaction": "CC(=O)NC1CCCC(C(C)C)N1 + C → CC(=O)NC1CCCC(C)N1 + CCC", "type": "exchange of groups with methane", "delta_h_kcal_per_mol": 3.8}
{"reaction": "COOc1ccc(SC)cc1 + ClCl → COOc1ccc(SCCl)cc1 + Cl", "type": "chlorination of a saturated carbon", "delta_h_kcal_per_mol": -27.7}
{"reaction": "COOc1ccc(SC)cc1 + O[N+](=O)[O-] → COOc1ccc(SC)c([N+](=O)[O-])c1 + O", "type": "nitration of the aromatic ring with nitric acid", "delta_h_kcal_per_mol": -26.1}
{"reaction": "CC(C)C(O)C(=O)OCCN + ClCl → CC(C)C(O)(Cl)C(=O)OCCN + Cl", "type": "chlorination of a saturated carbon", "delta_h_kcal_per_mol": -32.6}
{"reaction": "CC(C)C(O)C(=O)OCCN + O → CC(C)C(O)C(=O)O + NCCO", "type": "hydrolysis of the C(=O)-O bond", "delta_h_kcal_per_mol": 3.4}
{"reaction": "CC(=O)c1nc(S(C)(=O)=O)c[nH]1 + CO → COC(C)(O)c1nc(S(C)(=O)=O)c[nH]1", "type": "addition of methanol to the carbonyl group", "delta_h_kcal_per_mol": -6.5}
{"reaction": "CC(=O)c1nc(S(C)(=O)=O)c[nH]1 + [H][H] → CC(O)c1nc(S(C)(=O)=O)c[nH]1", "type": "hydrogenation of the C=O bond", "delta_h_kcal_per_mol": -12.3}
{"reaction": "O=[N+]([O-])COCC1CC1 + C → CC1CC1 + COC[N+](=O)[O-]", "type": "exchange of groups with methane", "delta_h_kcal_per_mol": 8.0}
{"reaction": "O=[N+]([O-])COCC1CC1 + [H][H] → CC(C)COC[N+](=O)[O-]", "type": "opening of the three-membered ring with hydrogen", "delta_h_kcal_per_mol": -38.4}
{"reaction": "CC(=O)OCNC(=O)C[N+](=O)[O-] + 3 [H][H] → CC(=O)OCNC(=O)CN + 2 O", "type": "reduction of the nitro group with hydrogen", "delta_h_kcal_per_mol": -108.7}
{"reaction": "CC(=O)OCNC(=O)C[N+](=O)[O-] + ClCl → O=C(C[N+](=O)[O-])NCOC(=O)CCl + Cl", "type": "chlorination of a saturated carbon", "delta_h_kcal_per_mol": -22.0}
{"reaction": "CN(C)CC(=O)OCCO + O → CN(C)CC(=O)O + OCCO", "type": "hydrolysis of the C(=O)-O bond", "delta_h_kcal_per_mol": 2.1}
{"reaction": "CN(C)CC(=O)OCCO → CN(C)CC(=O)OCC=O + [H][H]", "type": "loss of hydrogen from the alcohol", "delta_h_kcal_per_mol": 19.4}
{"reaction": "C=CCSCOC + ClCl → C=CCSC(Cl)OC + Cl", "type": "chlorination of a saturated carbon", "delta_h_kcal_per_mol": -28.6}
{"reaction": "C=CCSCOC + [H][H] → CCCSCOC", "type": "hydrogenation of the C=C bond", "delta_h_kcal_per_mol": -29.0}